Calculated reaction thermochemistry (isolated molecules, 298.15 K, machine-learned potential, ±0.6 kcal/mol)

| reaction | type | ΔH (kcal/mol) | Gibbs energy of reaction (kcal/mol) |
| --- | --- | --- | --- |
| C=CC1CCCC(N)N1 + ClCl (chlorine) → C=CC1CC(Cl)CC(N)N1 + Cl (hydrogen chloride) | chlorination of a saturated carbon | -30.5 | -30.0 |
| C=CC1CCCC(N)N1 + BrBr (bromine) → NC1CCCC(C(Br)CBr)N1 | addition of bromine to the C=C bond | -30.6 | -18.8 |
| C=CC1CCCC(N)N1 + Br (hydrogen bromide) → NC1CCCC(CCBr)N1 | addition of hydrogen bromide to the C=C bond | -17.6 | -6.5 |
| C=CC1CCCC(N)N1 + Br (hydrogen bromide) → CC(Br)C1CCCC(N)N1 | addition of hydrogen bromide to the C=C bond | -19.6 | -8.5 |